Reaction energies, calculated (isolated molecules, 298.15 K, machine-learned potential, ±4 kJ/mol)

reaction: type | reaction enthalpy (kJ/mol) | ΔG (kJ/mol) | log10 K
- Cc1ccc(C2C3CCCC32)cc1 + O[N+](=O)[O-] → Cc1ccc(C2C3CCCC32)c([N+](=O)[O-])c1 + O: nitration of the aromatic ring with nitric acid | -120 | -113 | 19.9